**Reaction thermochemistry (calculated, isolated molecules, 298.15 K, ±3 kJ/mol)**

reaction: heat of reaction (kJ/mol), ΔG (kJ/mol)
CSC1CC(Br)CO1 → CSC1C=CCO1 + hydrogen bromide (Br): 68, 21
CSC1CC(Br)CO1 + chlorine (ClCl) → CSC1OCC(Br)C1Cl + hydrogen chloride (Cl): -109, -108
CSC1CC(C#N)CO1 + chlorine (ClCl) → N#CC1COC(SCCl)C1 + hydrogen chloride (Cl): -114, -110
CSC1CC(C#N)CO1 + chlorine (ClCl) → CSC1CC(Cl)(C#N)CO1 + hydrogen chloride (Cl): -105, -102
CSC1CC(C)CO1 + chlorine (ClCl) → CSC1(Cl)CC(C)CO1 + hydrogen chloride (Cl): -133, -131
CSC1CC(C)CO1 + chlorine (ClCl) → CSC1OCC(C)C1Cl + hydrogen chloride (Cl): -122, -120
CSC1CC(C=O)CO1 + hydrogen cyanide (C#N) → CSC1CC(C(O)C#N)CO1: -58, -12
CSC1CC(C=O)CO1 + hydrogen peroxide (OO) → CSC1CC(C(=O)O)CO1 + water (O): -369, -363
CSC1CC(CN)CO1 + chlorine (ClCl) → CSC1OCC(CN)C1Cl + hydrogen chloride (Cl): -121, -120
CSC1CC(CN)CO1 + hydrogen peroxide (OO) → CS(=O)C1CC(CN)CO1 + water (O): -212, -206
CSC1CC(Cl)CO1 + hydrogen peroxide (OO) → CS(=O)C1CC(Cl)CO1 + water (O): -216, -209
CSC1CC(Cl)CO1 → CSC1CC=CO1 + hydrogen chloride (Cl): 50, 5
CSC1CC(F)CO1 + chlorine (ClCl) → CSC1OCC(F)C1Cl + hydrogen chloride (Cl): -106, -103
CSC1CC(F)CO1 + chlorine (ClCl) → FC1COC(SCCl)C1 + hydrogen chloride (Cl): -114, -111
CSC1CC(O)CO1 → CSC1C=CCO1 + water (O): 47, -1
CSC1CC(O)CO1 → CSC1CC(=O)CO1 + hydrogen ([H][H]): 65, 28